## Electron affinities of radicals, computed (gas phase, 298.15 K, from a machine-learned potential, ±2 kJ/mol)

{"radical": "CC(=O)Nc1ccc([NH])s1", "anion": "CC(=O)Nc1ccc([NH-])s1", "electron_affinity_kj_per_mol": 170}
{"radical": "[CH2]C(=O)Nc1ccc(C)s1", "anion": "[CH2-]C(=O)Nc1ccc(C)s1", "electron_affinity_kj_per_mol": 191}
{"radical": "[CH2]C(=O)Nc1ccc(N)s1", "anion": "[CH2-]C(=O)Nc1ccc(N)s1", "electron_affinity_kj_per_mol": 193}
{"radical": "[CH2]C(=O)Nc1ccc(C(C)C)s1", "anion": "[CH2-]C(=O)Nc1ccc(C(C)C)s1", "electron_affinity_kj_per_mol": 195}
{"radical": "[CH2]C(=O)Nc1ccc(O)s1", "anion": "[CH2-]C(=O)Nc1ccc(O)s1", "electron_affinity_kj_per_mol": 197}
{"radical": "CC(=O)[CH]c1ccc(S)s1", "anion": "CC(=O)[CH-]c1ccc(S)s1", "electron_affinity_kj_per_mol": 199}
{"radical": "CC(=O)[CH]c1ccc(Cc2ccccc2)s1", "anion": "CC(=O)[CH-]c1ccc(Cc2ccccc2)s1", "electron_affinity_kj_per_mol": 204}
{"radical": "CC(=O)[N]c1ccc(N)s1", "anion": "CC(=O)[N-]c1ccc(N)s1", "electron_affinity_kj_per_mol": 208}
{"radical": "[CH2]C(=O)Cc1ccc(Cc2ccccc2)s1", "anion": "[CH2-]C(=O)Cc1ccc(Cc2ccccc2)s1", "electron_affinity_kj_per_mol": 208}
{"radical": "[CH2]C(=O)Cc1ccc(S)s1", "anion": "[CH2-]C(=O)Cc1ccc(S)s1", "electron_affinity_kj_per_mol": 214}
{"radical": "CC(=O)Nc1ccc([O])s1", "anion": "CC(=O)Nc1ccc([O-])s1", "electron_affinity_kj_per_mol": 217}
{"radical": "CC(=O)[N]c1ccc(O)s1", "anion": "CC(=O)[N-]c1ccc(O)s1", "electron_affinity_kj_per_mol": 223}
{"radical": "C=Cc1ccc(C[O])s1", "anion": "C=Cc1ccc(C[O-])s1", "electron_affinity_kj_per_mol": 225}
{"radical": "[CH2]C(=O)Nc1ccc(C(=O)O)s1", "anion": "[CH2-]C(=O)Nc1ccc(C(=O)O)s1", "electron_affinity_kj_per_mol": 231}
{"radical": "CC(=O)[N]c1ccc(C)s1", "anion": "CC(=O)[N-]c1ccc(C)s1", "electron_affinity_kj_per_mol": 231}
{"radical": "[CH2]C(=O)Nc1ccc(C(F)(F)F)s1", "anion": "[CH2-]C(=O)Nc1ccc(C(F)(F)F)s1", "electron_affinity_kj_per_mol": 233}
{"radical": "CC(=O)[N]c1ccc(C(C)C)s1", "anion": "CC(=O)[N-]c1ccc(C(C)C)s1", "electron_affinity_kj_per_mol": 234}
{"radical": "CC(=O)Cc1ccc([S])s1", "anion": "CC(=O)Cc1ccc([S-])s1", "electron_affinity_kj_per_mol": 240}
{"radical": "[CH2]C(=O)Nc1ccc(C=O)s1", "anion": "[CH2-]C(=O)Nc1ccc(C=O)s1", "electron_affinity_kj_per_mol": 242}
{"radical": "[CH2]C(=O)Nc1ccc(C#N)s1", "anion": "[CH2-]C(=O)Nc1ccc(C#N)s1", "electron_affinity_kj_per_mol": 248}
{"radical": "CC(=O)[N]c1ccc(C(=O)O)s1", "anion": "CC(=O)[N-]c1ccc(C(=O)O)s1", "electron_affinity_kj_per_mol": 293}
{"radical": "CC(=O)[N]c1ccc(C(F)(F)F)s1", "anion": "CC(=O)[N-]c1ccc(C(F)(F)F)s1", "electron_affinity_kj_per_mol": 295}
{"radical": "CC(=O)[N]c1ccc(C=O)s1", "anion": "CC(=O)[N-]c1ccc(C=O)s1", "electron_affinity_kj_per_mol": 301}
{"radical": "CC(=O)[N]c1ccc(C#N)s1", "anion": "CC(=O)[N-]c1ccc(C#N)s1", "electron_affinity_kj_per_mol": 309}
{"radical": "CC(=O)Nc1ccc(C([O])=O)s1", "anion": "CC(=O)Nc1ccc(C(=O)[O-])s1", "electron_affinity_kj_per_mol": 364}